Calculated effects of one substituent (gas phase, 298.15 K, machine-learned potential, ±0.5 kcal/mol):

Bond dissociation enthalpy:

{"substituent": "mercapto", "molecule": "N#CCc1cccc(CS)c1", "product": "N#CCc1c[c]cc(CS)c1 + [H]", "bond_dissociation_enthalpy_kcal_per_mol": 112.9}
{"substituent": "phenyl", "molecule": "N#CCc1cccc(Cc2ccccc2)c1", "product": "N#CCc1c[c]cc(Cc2ccccc2)c1 + [H]", "bond_dissociation_enthalpy_kcal_per_mol": 112.9}
{"substituent": "H", "molecule": "Cc1cccc(CC#N)c1", "product": "Cc1c[c]cc(CC#N)c1 + [H]", "bond_dissociation_enthalpy_kcal_per_mol": 112.8}
{"substituent": "carboxymethyl", "molecule": "N#CCc1cccc(CCC(=O)O)c1", "product": "N#CCc1c[c]cc(CCC(=O)O)c1 + [H]", "bond_dissociation_enthalpy_kcal_per_mol": 112.2}
{"substituent": "hydroxymethyl", "molecule": "N#CCc1cccc(CCO)c1", "product": "N#CCc1c[c]cc(CCO)c1 + [H]", "bond_dissociation_enthalpy_kcal_per_mol": 112.9}
{"substituent": "dimethylphosphino", "molecule": "CP(C)Cc1cccc(CC#N)c1", "product": "CP(C)Cc1c[c]cc(CC#N)c1 + [H]", "bond_dissociation_enthalpy_kcal_per_mol": 112.7}

{"substituent": "ethyl", "molecule": "CCc1ccccc1C(F)(F)F", "product": "CCc1c[c]ccc1C(F)(F)F + [H]", "bond_dissociation_enthalpy_kcal_per_mol": 112.8}
{"substituent": "cyclopropyl", "molecule": "FC(F)(F)c1ccccc1C1CC1", "product": "FC(F)(F)c1cc[c]cc1C1CC1 + [H]", "bond_dissociation_enthalpy_kcal_per_mol": 112.8}
{"substituent": "hydroxymethyl", "molecule": "OCc1ccccc1C(F)(F)F", "product": "OCc1c[c]ccc1C(F)(F)F + [H]", "bond_dissociation_enthalpy_kcal_per_mol": 113.0}
{"substituent": "cyano", "molecule": "N#Cc1ccccc1C(F)(F)F", "product": "N#Cc1c[c]ccc1C(F)(F)F + [H]", "bond_dissociation_enthalpy_kcal_per_mol": 113.8}
{"substituent": "aminomethyl", "molecule": "NCc1ccccc1C(F)(F)F", "product": "NCc1c[c]ccc1C(F)(F)F + [H]", "bond_dissociation_enthalpy_kcal_per_mol": 112.9}
{"substituent": "chloro", "molecule": "FC(F)(F)c1ccccc1Cl", "product": "FC(F)(F)c1cc[c]cc1Cl + [H]", "bond_dissociation_enthalpy_kcal_per_mol": 113.3}
{"substituent": "mercapto", "molecule": "FC(F)(F)c1ccccc1S", "product": "FC(F)(F)c1cc[c]cc1S + [H]", "bond_dissociation_enthalpy_kcal_per_mol": 113.1}
{"substituent": "acetoxy", "molecule": "CC(=O)Oc1ccccc1C(F)(F)F", "product": "CC(=O)Oc1c[c]ccc1C(F)(F)F + [H]", "bond_dissociation_enthalpy_kcal_per_mol": 113.3}
{"substituent": "methoxycarbonyl", "molecule": "COC(=O)c1ccccc1C(F)(F)F", "product": "COC(=O)c1c[c]ccc1C(F)(F)F + [H]", "bond_dissociation_enthalpy_kcal_per_mol": 113.4}
{"substituent": "trifluoromethyl", "molecule": "FC(F)(F)c1ccccc1C(F)(F)F", "product": "FC(F)(F)c1c[c]ccc1C(F)(F)F + [H]", "bond_dissociation_enthalpy_kcal_per_mol": 113.7}
{"substituent": "ethynyl", "molecule": "C#Cc1ccccc1C(F)(F)F", "product": "C#Cc1c[c]ccc1C(F)(F)F + [H]", "bond_dissociation_enthalpy_kcal_per_mol": 113.3}
{"substituent": "fluoro", "molecule": "Fc1ccccc1C(F)(F)F", "product": "Fc1c[c]ccc1C(F)(F)F + [H]", "bond_dissociation_enthalpy_kcal_per_mol": 113.4}

Deprotonation enthalpy:

{"substituent": "cyano", "molecule": "N#CCOc1cccc(C2CC2)c1", "product": "N#C[CH-]Oc1cccc(C2CC2)c1", "deprotonation_enthalpy_kcal_per_mol": 363.3}
{"substituent": "methoxycarbonyl", "molecule": "COC(=O)COc1cccc(C2CC2)c1", "product": "COC(=O)[CH-]Oc1cccc(C2CC2)c1", "deprotonation_enthalpy_kcal_per_mol": 363.7}
{"substituent": "formyl", "molecule": "O=CCOc1cccc(C2CC2)c1", "product": "O=C[CH-]Oc1cccc(C2CC2)c1", "deprotonation_enthalpy_kcal_per_mol": 354.2}
{"substituent": "methylsulfonyl", "molecule": "CS(=O)(=O)COc1cccc(C2CC2)c1", "product": "CS(=O)(=O)[CH-]Oc1cccc(C2CC2)c1", "deprotonation_enthalpy_kcal_per_mol": 361.5}
{"substituent": "carbamoyl", "molecule": "NC(=O)COc1cccc(C2CC2)c1", "product": "NC(=O)[CH-]Oc1cccc(C2CC2)c1", "deprotonation_enthalpy_kcal_per_mol": 369.3}
{"substituent": "carboxy", "molecule": "O=C(O)COc1cccc(C2CC2)c1", "product": "O=C(O)[CH-]Oc1cccc(C2CC2)c1", "deprotonation_enthalpy_kcal_per_mol": 360.3}
{"substituent": "acetyl", "molecule": "CC(=O)COc1cccc(C2CC2)c1", "product": "CC(=O)[CH-]Oc1cccc(C2CC2)c1", "deprotonation_enthalpy_kcal_per_mol": 358.2}
{"substituent": "nitro", "molecule": "O=[N+]([O-])COc1cccc(C2CC2)c1", "product": "O=[N+]([O-])[CH-]Oc1cccc(C2CC2)c1", "deprotonation_enthalpy_kcal_per_mol": 350.3}